A distorted molecule: computed positions (Å) and forces (kJ/mol/Å, ±0.9); atoms in the order of the SMILES, hydrogens last

**C=CC[C@@H]1C=C(c2ccc(C#N)cc2)C1**

Energy above the relaxed shape: 79.5 kJ/mol

atom x y z Fx Fy Fz
C1 -3.756 -1.513 2.483 29.3 59.4 -144.5
C2 -3.845 -0.547 1.546 -60.5 53.0 94.3
C3 -3.135 -0.525 0.231 15.0 -171.8 32.9
C4 -2.122 0.580 0.135 -26.2 93.3 -46.9
C5 -1.234 0.592 -1.088 174.4 -55.8 214.6
C6 -0.070 0.440 -0.345 -376.2 54.4 -6.6
C7 1.287 0.341 -0.632 300.0 8.5 -76.3
C8 1.785 0.441 -1.949 52.8 -45.1 -22.9
C9 3.169 0.347 -2.250 -381.9 19.1 108.9
C10 4.003 0.191 -1.223 418.7 -29.4 173.9
C11 5.483 0.132 -1.479 -948.4 32.4 168.1
N12 6.558 0.088 -1.696 788.2 -31.4 -153.1
C13 3.603 0.124 0.110 -101.4 10.9 88.5
C14 2.238 0.199 0.412 53.2 15.9 -203.5
C15 -0.844 0.457 0.983 45.8 -54.0 17.1
H16 -3.178 -2.408 2.305 7.4 -2.9 1.0
H17 -4.272 -1.424 3.401 -40.2 2.7 72.1
H18 -4.470 0.351 1.778 51.9 -75.1 -16.8
H19 -3.864 -0.476 -0.582 8.1 14.4 -3.4
H20 -2.623 -1.522 0.150 -23.5 76.2 -20.1
H21 -2.618 1.543 0.297 -5.9 -1.2 0.0
H22 -1.432 0.609 -2.117 -27.4 9.8 -121.6
H23 1.098 0.515 -2.781 -10.7 14.1 6.9
H24 3.498 0.382 -3.213 76.6 14.6 -231.9
H25 4.319 0.055 0.930 -8.9 -5.1 -44.7
H26 1.869 0.199 1.387 -23.1 -13.6 144.7
H27 -0.813 -0.494 1.538 9.9 30.4 -6.1
H28 -0.650 1.292 1.672 3.0 -23.9 -24.9